Relaxed molecules: calculated positions (Å); atoms in the order of the SMILES, hydrogens last

atom x y z
C1 -1.53 0.57 1.91
C2 -1.72 0.83 0.61
C3 -1.59 -0.18 -0.48
C4 -0.48 0.17 -1.48
C5 0.87 0.20 -0.81
Br6 2.22 0.81 -2.15
O7 1.18 -1.04 -0.33
C8 2.30 -1.06 0.55
H9 -1.63 1.34 2.66
H10 -1.27 -0.42 2.24
H11 -1.98 1.84 0.31
H12 -1.39 -1.17 -0.05
H13 -2.53 -0.25 -1.03
H14 -0.45 -0.56 -2.28
H15 -0.67 1.15 -1.92
H16 0.95 0.97 -0.04
H17 2.14 -0.36 1.38
H18 2.38 -2.07 0.92
H19 3.20 -0.79 0.01

SMILES: C=CCC[C@H](Br)OC

atom x y z
C1 2.97 2.30 2.00
C2 1.93 1.48 2.12
C3 1.49 0.51 1.06
N4 2.09 0.65 -0.25
C5 -0.05 0.51 0.98
O6 -0.73 0.55 1.99
N7 -0.55 0.46 -0.28
C8 -1.95 0.34 -0.51
O9 -2.37 -1.03 -0.65
C10 -1.95 -1.62 -1.79
C11 -2.43 -3.04 -1.88
O12 -1.28 -1.05 -2.62
H13 3.59 2.32 1.12
H14 3.23 2.98 2.80
H15 1.33 1.48 3.02
H16 1.71 -0.50 1.41
H17 2.19 1.63 -0.49
H18 3.02 0.25 -0.27
H19 0.10 0.34 -1.03
H20 -2.48 0.70 0.36
H21 -2.22 0.87 -1.42
H22 -2.10 -3.47 -2.82
H23 -2.03 -3.60 -1.04
H24 -3.51 -3.06 -1.81

SMILES: C=C[C@H](N)C(=O)NCOC(C)=O

atom x y z
C1 2.39 1.99 1.30
C2 1.72 1.78 2.44
C3 0.26 1.44 2.49
N4 -0.43 2.37 3.33
O5 0.09 0.11 3.01
C6 0.54 -0.92 2.14
C7 -0.26 -1.00 0.88
C8 0.29 -0.95 -0.34
C9 -0.40 -1.03 -1.63
C10 -1.79 -1.05 -1.74
C11 -2.41 -1.12 -2.98
C12 -1.62 -1.17 -4.13
Cl13 -2.39 -1.25 -5.68
C14 -0.24 -1.14 -4.05
C15 0.36 -1.07 -2.80
H16 1.88 1.94 0.35
H17 3.44 2.23 1.30
H18 2.23 1.83 3.40
H19 -0.16 1.49 1.48
H20 -1.41 2.11 3.38
H21 -0.06 2.34 4.26
H22 0.43 -1.83 2.72
H23 1.60 -0.79 1.90
H24 -1.33 -1.10 1.00
H25 1.37 -0.84 -0.40
H26 -2.41 -1.01 -0.86
H27 -3.48 -1.14 -3.07
H28 0.35 -1.17 -4.95
H29 1.44 -1.05 -2.73

SMILES: C=C[C@H](N)OC/C=C/c1ccc(Cl)cc1

atom x y z
C1 -1.21 -1.72 -3.81
C2 -0.09 -1.70 -2.77
C3 1.20 -2.26 -3.36
C4 -0.50 -2.49 -1.56
C5 -0.58 -2.07 -0.29
C6 -0.27 -0.74 0.19
C7 -0.38 -0.39 1.49
C8 -0.08 0.92 2.07
C9 -0.12 1.06 3.46
C10 0.17 2.28 4.06
C11 0.50 3.38 3.27
C12 0.79 4.64 3.89
N13 1.02 5.66 4.38
C14 0.53 3.25 1.88
C15 0.25 2.04 1.29
H16 -1.42 -2.75 -4.12
H17 -2.12 -1.29 -3.42
H18 -0.91 -1.16 -4.70
H19 0.09 -0.66 -2.48
H20 1.50 -1.70 -4.24
H21 2.02 -2.22 -2.63
H22 1.07 -3.30 -3.65
H23 -0.75 -3.53 -1.77
H24 -0.90 -2.78 0.46
H25 0.07 0.00 -0.53
H26 -0.71 -1.15 2.19
H27 -0.37 0.21 4.07
H28 0.14 2.38 5.14
H29 0.78 4.11 1.28
H30 0.27 1.96 0.21

SMILES: CC(C)/C=C\C=C\c1ccc(C#N)cc1